Acidities of CC=Cc1ccc(N)cc1 (calculated, gas phase, 298.15 K, ±2 kJ/mol)

ion formed: atom, deprotonation enthalpy (kJ/mol)
CC=Cc1ccc([NH-])cc1: N, 1514.7